**Proton affinities (calculated, isolated molecules, 298.15 K, machine-learned potential, ±0.5 kcal/mol)**

**O=C(CCl)C[N+](=O)[O-]**

ion formed	atom	proton affinity (kcal/mol)
O=[N+]([O-])CC(=[OH+])CCl	O	183.2

**O=C(CF)CC1CC1**

ion formed	atom	proton affinity (kcal/mol)
[OH+]=C(CF)CC1CC1	O	194.8

**O=C(CF)CCl**

ion formed	atom	proton affinity (kcal/mol)
[OH+]=C(CF)CCl	O	185.5

**O=C(CO)CB(O)O**

ion formed	atom	proton affinity (kcal/mol)
O=C(C[OH2+])CB(O)O	O	189.0
O=C(CO)CB(O)[OH2+]	O	175.6

**O=C(CO)CC(F)(F)F**

ion formed	atom	proton affinity (kcal/mol)
OCC(=[OH+])CC(F)(F)F	O	189.2
O=C(C[OH2+])CC(F)(F)F	O	184.1

**O=C(CO)CC1CO1**

ion formed	atom	proton affinity (kcal/mol)
O=C(CO)CC1C[OH+]1	O	203.3
OCC(=[OH+])CC1CO1	O	199.7

**O=C(CO)CS**

ion formed	atom	proton affinity (kcal/mol)
OCC(=[OH+])CS	O	196.2
O=C(CO)C[SH2+]	S	190.5

**O=C(CS)CBr**

ion formed	atom	proton affinity (kcal/mol)
[OH+]=C(CS)CBr	O	193.0
O=C(C[SH2+])CBr	S	187.6

**O=C(CS)CC(F)(F)F**

ion formed	atom	proton affinity (kcal/mol)
[OH+]=C(CS)CC(F)(F)F	O	188.9
O=C(C[SH2+])CC(F)(F)F	S	185.6

**O=C(CS)CC1CC1**

ion formed	atom	proton affinity (kcal/mol)
[OH+]=C(CS)CC1CC1	O	203.1
O=C(C[SH2+])CC1CC1	S	190.7

**O=C(CS)CCl**

ion formed	atom	proton affinity (kcal/mol)
[OH+]=C(CS)CCl	O	192.7
O=C(C[SH2+])CCl	S	187.3

**O=C(CS)CS**

ion formed	atom	proton affinity (kcal/mol)
[OH+]=C(CS)CS	O	197.9